Geometry and vibrations, calculated (gas phase, Å, at the energy minimum)

CO[C@](O)(CC(C)(C)C)OC(C)=O, C9H18O4:

31
CO[C@](O)(CC(C)(C)C)OC(C)=O
O -0.02 2.00 0.44
H -1.02 4.17 1.91
C -0.87 -2.38 0.30
O 0.45 0.04 1.62
H -0.90 -3.45 0.07
H 1.80 -1.88 -0.09
H 1.28 -3.15 -1.20
C 0.48 0.60 0.36
H -0.92 -3.07 -2.32
C -1.17 2.24 1.07
C -0.21 -1.63 -0.86
H -0.32 -2.24 1.22
O 1.76 0.70 -0.08
H -0.51 -1.50 -3.01
C 2.69 1.23 0.86
H 2.84 0.55 1.69
H -0.09 0.38 -1.64
H -2.59 3.80 1.19
C 1.24 -2.07 -1.00
C -0.96 -1.99 -2.15
H -1.17 4.17 0.15
C -0.36 -0.10 -0.70
O -1.84 1.38 1.61
H 2.35 2.20 1.23
H -1.41 0.12 -0.50
H -1.90 -2.04 0.45
C -1.52 3.69 1.06
H -2.01 -1.69 -2.09
H -0.47 0.11 1.92
H 1.74 -1.55 -1.82
H 3.62 1.36 0.30

Vibrational wavenumbers, cm⁻¹: 31, 54, 72, 81, 97, 127, 157, 198, 228, 248, 254, 273, 285, 302, 310, 336, 382, 390, 398, 425, 461, 484, 550, 596, 632, 651, 736, 775, 820, 866, 900, 945, 954, 957, 964, 970, 1037, 1039, 1059, 1073, 1087, 1150, 1186, 1217, 1226, 1244, 1290, 1292, 1317, 1342, 1392, 1400, 1405, 1412, 1431, 1433, 1472, 1482, 1485, 1489, 1490, 1496, 1497, 1502, 1512, 1516, 1520, 1529, 1755, 3022, 3028, 3033, 3053, 3054, 3063, 3095, 3098, 3102, 3106, 3108, 3127, 3135, 3135, 3144, 3164, 3180, 3675
Zero-point energy: 168.7 kcal/mol
Entropy at 298.15 K (vibrations below 60 cm^-1 counted as 60): 515.2 J/(mol K)
Rotational constants (GHz): 1.126, 0.569, 0.461

CO[C@](O)(CC(C)(C)C)S(C)(=O)=O, C8H18O4S:

31
CO[C@](O)(CC(C)(C)C)S(C)(=O)=O
H -1.50 0.69 -1.82
C -1.64 1.53 -1.14
O -0.42 -3.31 1.19
H -1.79 2.43 -1.74
H -1.69 -2.17 0.01
H -2.54 1.34 -0.55
C 0.83 1.95 -1.10
H -0.73 3.85 -0.01
O -0.23 -1.49 2.88
C -0.30 -0.87 0.23
H -1.54 2.88 1.22
H 0.70 2.85 -1.70
O -1.59 -1.22 -0.12
H 0.75 0.68 1.24
C -0.23 0.55 0.75
H 2.21 -2.61 0.61
S 0.14 -2.04 1.61
H 1.01 1.11 -1.76
H 0.45 -3.10 -1.13
H 1.71 2.09 -0.47
C 1.90 -2.17 1.55
C -0.42 1.72 -0.24
C -0.63 2.97 0.62
H -0.98 0.62 1.54
H 1.26 -2.12 -2.37
H -0.51 -2.06 -2.21
C 0.44 -2.16 -1.67
O 0.63 -1.05 -0.80
H 2.33 -1.19 1.69
H 2.16 -2.82 2.39
H 0.21 3.13 1.30

Vibrational wavenumbers, cm⁻¹: 19, 59, 97, 111, 122, 169, 181, 209, 225, 237, 245, 265, 285, 297, 306, 312, 332, 359, 365, 388, 394, 419, 469, 502, 544, 564, 629, 742, 761, 787, 881, 888, 944, 955, 962, 966, 971, 985, 1029, 1058, 1079, 1120, 1162, 1186, 1217, 1218, 1245, 1268, 1290, 1337, 1345, 1355, 1374, 1402, 1406, 1429, 1442, 1454, 1458, 1468, 1479, 1485, 1490, 1494, 1504, 1511, 1514, 1524, 1533, 3024, 3029, 3034, 3041, 3042, 3068, 3094, 3101, 3104, 3106, 3110, 3121, 3126, 3143, 3156, 3169, 3193, 3678
Zero-point energy: 166.1 kcal/mol
Entropy at 298.15 K (vibrations below 60 cm^-1 counted as 60): 517.0 J/(mol K)
Rotational constants (GHz): 1.132, 0.503, 0.453

CO[C@](O)(CC(C)=O)C(C)(C)C, C9H18O3:

30
CO[C@](O)(CC(C)=O)C(C)(C)C
O 0.63 -1.08 0.47
H 1.41 -2.92 0.57
H 1.37 0.16 -1.76
H -1.60 -1.53 -1.86
C -1.95 -1.39 -0.84
O 2.81 0.90 -0.79
H 0.42 2.12 -0.34
H 4.01 1.20 1.41
H -3.04 -1.39 -0.85
H -1.62 -2.22 -0.23
H 2.66 2.18 2.05
H -1.77 2.06 -0.69
H 2.11 -1.93 -0.73
C -1.45 -0.06 -0.27
C -1.93 0.06 1.18
C 0.71 1.25 0.26
H 0.35 1.39 1.28
C 1.19 -2.19 -0.21
H -3.13 1.02 -1.08
C 0.09 -0.02 -0.34
C 2.93 1.25 1.55
C 2.21 1.12 0.25
H -3.01 -0.11 1.21
H 0.50 -2.63 -0.92
H -1.45 -0.69 1.81
H -1.71 1.04 -2.13
H -1.74 1.05 1.59
O 0.46 -0.15 -1.68
H 2.60 0.43 2.20
C -2.05 1.09 -1.09

Vibrational wavenumbers, cm⁻¹: 46, 67, 76, 110, 159, 171, 181, 220, 241, 260, 271, 298, 314, 323, 342, 350, 365, 394, 422, 492, 500, 527, 570, 639, 682, 748, 815, 847, 903, 950, 956, 957, 965, 1005, 1028, 1043, 1063, 1097, 1111, 1180, 1188, 1208, 1226, 1252, 1269, 1276, 1295, 1347, 1394, 1397, 1400, 1423, 1462, 1469, 1478, 1480, 1483, 1488, 1498, 1501, 1504, 1512, 1514, 1524, 1538, 1750, 3034, 3035, 3036, 3041, 3042, 3076, 3101, 3106, 3107, 3113, 3114, 3127, 3132, 3134, 3138, 3145, 3165, 3649
Zero-point energy: 165.6 kcal/mol
Entropy at 298.15 K (vibrations below 60 cm^-1 counted as 60): 489.7 J/(mol K)
Rotational constants (GHz): 1.417, 0.687, 0.633

CO[C@](O)(CC(C)=O)C(F)(F)F, C6H9F3O3:

21
CO[C@](O)(CC(C)=O)C(F)(F)F
O -1.51 0.49 1.83
H 0.37 0.60 1.89
F 3.03 0.34 -0.55
C 1.52 -1.97 0.23
H 1.04 -2.94 0.34
C 0.73 0.29 0.05
H 2.29 -2.04 -0.53
C -2.97 0.02 0.01
H -3.69 -0.23 0.77
H -3.36 0.80 -0.65
H -2.75 -0.85 -0.61
C -1.69 0.49 0.63
O 0.49 -1.07 -0.16
F 1.59 0.43 -2.15
H -0.49 2.05 -0.18
F 1.90 2.14 -0.88
H -0.85 0.76 -1.34
C 1.84 0.81 -0.89
C -0.60 0.97 -0.31
O 1.16 0.59 1.33
H 1.96 -1.67 1.18

Vibrational wavenumbers, cm⁻¹: 27, 56, 82, 110, 139, 169, 196, 226, 258, 275, 314, 338, 380, 392, 442, 494, 536, 574, 592, 627, 669, 728, 783, 826, 905, 963, 1002, 1036, 1090, 1130, 1188, 1206, 1214, 1220, 1225, 1240, 1291, 1315, 1358, 1403, 1467, 1473, 1478, 1483, 1495, 1512, 1522, 1759, 3043, 3053, 3079, 3114, 3135, 3142, 3160, 3170, 3634
Zero-point energy: 98.3 kcal/mol
Entropy at 298.15 K (vibrations below 60 cm^-1 counted as 60): 463.8 J/(mol K)
Rotational constants (GHz): 1.478, 0.667, 0.614

CO[C@](O)(CC(C)=O)C(N)=O, C6H11NO4:

22
CO[C@](O)(CC(C)=O)C(N)=O
C -1.56 0.01 1.82
C 0.06 0.30 -1.83
O -0.08 -0.84 -2.23
C 0.52 0.17 0.67
O -0.88 0.33 0.62
C -0.70 1.44 -2.42
N 0.61 -2.24 0.13
H -0.00 2.19 -2.81
H -1.36 1.10 -3.21
H -1.48 -1.05 2.05
H 1.99 0.17 -0.90
H 1.37 0.35 2.35
O 1.30 -1.53 2.16
H -1.27 1.92 -1.62
H 0.83 -3.19 0.36
H 0.32 -1.98 -0.81
C 0.86 -1.30 1.05
H 1.16 1.70 -0.62
O 1.10 0.97 1.64
H -2.61 0.26 1.66
H -1.18 0.59 2.66
C 1.02 0.63 -0.70

Vibrational wavenumbers, cm⁻¹: 54, 82, 98, 107, 165, 170, 185, 224, 258, 312, 344, 385, 413, 469, 494, 502, 559, 600, 629, 676, 712, 735, 795, 830, 899, 968, 1011, 1083, 1095, 1135, 1154, 1182, 1190, 1229, 1239, 1260, 1350, 1386, 1398, 1470, 1476, 1482, 1484, 1484, 1506, 1518, 1655, 1750, 1762, 3031, 3044, 3075, 3109, 3116, 3135, 3157, 3169, 3451, 3621, 3682
Zero-point energy: 112.3 kcal/mol
Entropy at 298.15 K (vibrations below 60 cm^-1 counted as 60): 448.8 J/(mol K)
Rotational constants (GHz): 1.627, 0.888, 0.769

CO[C@](O)(CC(C)=O)Cc1ccc([N+](=O)[O-])cc1, C12H15NO5:

33
CO[C@](O)(CC(C)=O)Cc1ccc([N+](=O)[O-])cc1
H -1.26 1.67 3.75
C -2.21 -1.85 -2.36
H 0.42 0.25 -2.56
O -0.05 3.19 1.32
H 3.57 1.50 0.06
C -0.24 -0.52 -2.17
O -3.62 -1.68 -4.18
H 0.49 1.71 3.93
C -0.81 -2.10 -0.46
O 2.17 0.86 1.45
C 0.05 -1.12 -0.95
C 1.26 -0.71 -0.16
H -2.62 -3.23 -0.79
H 4.13 1.23 1.72
H -0.59 -2.59 0.49
H 1.46 -1.44 0.63
H -1.00 0.73 0.65
N -3.41 -2.23 -3.11
C -0.14 0.81 1.32
O -4.14 -3.09 -2.62
H -0.19 0.02 2.06
C -1.95 -2.48 -1.16
C -1.37 -0.88 -2.89
C 3.49 0.85 0.93
H 2.13 -0.68 -0.81
C -0.36 2.22 3.47
C 1.14 0.67 0.50
H 0.85 2.44 -0.17
C -0.18 2.17 1.98
H -1.62 -0.42 -3.84
O 1.20 1.61 -0.53
H 3.81 -0.16 0.68
H -0.42 3.24 3.81

Vibrational wavenumbers, cm⁻¹: 25, 32, 41, 51, 66, 90, 104, 131, 166, 170, 193, 228, 234, 275, 320, 338, 345, 379, 400, 420, 436, 481, 497, 527, 535, 592, 638, 646, 672, 681, 711, 758, 788, 830, 838, 853, 873, 879, 903, 928, 974, 985, 1000, 1005, 1037, 1091, 1096, 1119, 1127, 1134, 1151, 1185, 1200, 1205, 1219, 1234, 1244, 1294, 1336, 1345, 1352, 1357, 1386, 1400, 1447, 1462, 1468, 1472, 1479, 1483, 1485, 1510, 1523, 1535, 1584, 1649, 1654, 1756, 3029, 3042, 3058, 3066, 3106, 3113, 3114, 3126, 3150, 3168, 3182, 3212, 3234, 3235, 3639
Zero-point energy: 165.2 kcal/mol
Entropy at 298.15 K (vibrations below 60 cm^-1 counted as 60): 568.2 J/(mol K)
Rotational constants (GHz): 0.832, 0.193, 0.181